Tautomers (calculated, gas phase, 298.15 K, ±3 kJ/mol)

{"tautomer_a": "O=C1C=CC=C(C=CCc2ccccc2)C1", "tautomer_b": "Oc1cccc(C=CCc2ccccc2)c1", "delta_h_a_to_b_kj_per_mol": -60.5, "delta_g_a_to_b_kj_per_mol": -58.4}